**Conformers of C#CC[C@@H](F)CC=C, computed (isolated molecules, atoms numbered as in the SMILES, hydrogens last, ±0.004 eV)**

| conformer | shape | energy above the lowest (eV) |
| --- | --- | --- |
| 1 | C2-C3-C4-F5 175°; C3-C4-C6-C7 -59°; C4-C6-C7-C8 117° | 0.000 |
| 2 | C2-C3-C4-F5 173°; C3-C4-C6-C7 178°; C4-C6-C7-C8 -122° | 0.012 |
| 3 | C2-C3-C4-F5 172°; C3-C4-C6-C7 175°; C4-C6-C7-C8 117° | 0.030 |
| 4 | C2-C3-C4-F5 -66°; C3-C4-C6-C7 66°; C4-C6-C7-C8 -115° | 0.031 |
| 5 | C2-C3-C4-F5 -71°; C3-C4-C6-C7 58°; C4-C6-C7-C8 108° | 0.041 |